Tautomers, computed (isolated molecules, 298.15 K, from a machine-learned potential, ±0.6 kcal/mol):

tautomer A	tautomer B	ΔH (A to B) (kcal/mol)	ΔG (A to B) (kcal/mol)
C=C(O)C1C=CC2=CC(=O)OC2=C1	CC(=O)c1ccc2cc(O)oc2c1	-22.8	-23.0
CC(=O)C1C=CC2=CC(=O)OC2=C1	CC(=O)c1ccc2cc(O)oc2c1	-11.6	-11.3
CC(O)=c1ccc2c(c1)OC(=O)C=2	CC(=O)c1ccc2cc(O)oc2c1	-8.8	-8.7
C=C(O)c1ccc2cc(O)oc2c1	CC(=O)c1ccc2cc(O)oc2c1	-13.2	-13.4
CC(=O)c1ccc2c(c1)OC(=S)C2	CC(=O)c1ccc2cc(S)oc2c1	-1.0	-1.5
CC(O)=c1ccc2c(c1)OC(=S)C=2	CC(=O)c1ccc2cc(S)oc2c1	-18.1	-18.4
C=C(O)C1C=CC2=CC(=S)OC2=C1	CC(=O)c1ccc2cc(S)oc2c1	-33.8	-34.4
C=C(O)c1ccc2cc(S)oc2c1	CC(=O)c1ccc2cc(S)oc2c1	-12.5	-12.9
C=C(O)c1ccc2cc([N+](=O)[O-])oc2c1	CC(=O)c1ccc2cc([N+](=O)[O-])oc2c1	-11.6	-12.0
C=C(O)c1ccc2ccoc2c1	CC(=O)c1ccc2ccoc2c1	-12.6	-12.9
CC(C)(C)c1cc2c(o1)CC(=O)C=C2	CC(C)(C)c1cc2ccc(O)cc2o1	-13.9	-13.3
CC(C)(C)c1cc2c(o1)CC(=S)C=C2	CC(C)(C)c1cc2ccc(S)cc2o1	-21.5	-21.9